## Enthalpies of homolysis, calculated (isolated molecules, 298.15 K, ±0.5 kcal/mol)

### C1CC2SCNC2CS1

bond: radicals formed; enthalpy of homolysis (kcal/mol)
C-H: C1C[C]2SCNC2CS1 + hydrogen atom, [H]; 90.3
C-H: [CH]1NC2CSCCC2S1 + hydrogen atom, [H]; 90.4
C-H: C1CC2SCN[C]2CS1 + hydrogen atom, [H]; 93.0
C-H: [CH]1SCCC2SCNC12 + hydrogen atom, [H]; 93.2
C-H: [CH]1CC2SCNC2CS1 + hydrogen atom, [H]; 93.8
N-H: C1CC2SC[N]C2CS1 + hydrogen atom, [H]; 94.7
C-H: [CH]1CSCC2NCSC12 + hydrogen atom, [H]; 97.8

### C1CC2SCOC2N1

C-H: [CH]1OC2NCCC2S1 + hydrogen atom, [H]; 91.2
C-H: [CH]1CC2SCOC2N1 + hydrogen atom, [H]; 93.0
C-H: C1C[C]2SCOC2N1 + hydrogen atom, [H]; 94.4
C-H: C1CC2SCO[C]2N1 + hydrogen atom, [H]; 95.4
C-H: [CH]1CNC2OCSC12 + hydrogen atom, [H]; 98.3
N-H: C1CC2SCOC2[N]1 + hydrogen atom, [H]; 98.4

### C1CC2SCOCC2S1

C-H: C1CC2SCOC[C]2S1 + hydrogen atom, [H]; 89.2
C-H: [CH]1CC2SCOCC2S1 + hydrogen atom, [H]; 91.7
C-H: [CH]1OCC2SCCC2S1 + hydrogen atom, [H]; 91.8
C-H: C1OCC2SCC[C]2S1 + hydrogen atom, [H]; 92.1
C-H: [CH]1OCSC2CCSC12 + hydrogen atom, [H]; 96.1
C-H: [CH]1CSC2COCSC12 + hydrogen atom, [H]; 97.9